## Bond strengths, computed (gas phase, 298.15 K, ±2 kJ/mol)

### Brc1cccc(OCc2ccccc2)c1

bond,radicals formed,bond dissociation enthalpy (kJ/mol)
C-Br,[Br] (bromine atom) + [c]1cccc(OCc2ccccc2)c1,343.7
C-O,Brc1c[c]ccc1 + [O]Cc1ccccc1,427.5
C-O,[O]c1cccc(Br)c1 + [CH2]c1ccccc1 (benzyl radical),232.2
C-C,[CH2]Oc1cccc(Br)c1 + [c]1ccccc1 (phenyl radical),421.7
C-H,Brc1[c]ccc(OCc2ccccc2)c1 + [H] (hydrogen atom),481.1
C-H,Brc1c[c]cc(OCc2ccccc2)c1 + [H] (hydrogen atom),471.5
C-H,Brc1cc[c]c(OCc2ccccc2)c1 + [H] (hydrogen atom),474.1
C-H,Brc1cccc(O[CH]c2ccccc2)c1 + [H] (hydrogen atom),356.8
C-H,Brc1cccc(OCc2[c]cccc2)c1 + [H] (hydrogen atom),471.7
C-H,Brc1cccc(OCc2c[c]ccc2)c1 + [H] (hydrogen atom),471.5
C-H,Brc1cccc(OCc2cc[c]cc2)c1 + [H] (hydrogen atom),472.8
C-H,Brc1[c]c(OCc2ccccc2)ccc1 + [H] (hydrogen atom),474.4

### C#CCOc1cccc(-c2ccccc2)c1

bond,radicals formed,bond dissociation enthalpy (kJ/mol)
C-C,[C]#C + [CH2]Oc1cccc(-c2ccccc2)c1,502.2
C-O,C#C[CH2] + [O]c1cccc(-c2ccccc2)c1,221.7
C-O,C#CC[O] + [c]1cccc(-c2ccccc2)c1,428.2
C-C,C#CCOc1c[c]ccc1 + [c]1ccccc1 (phenyl radical),494.4
C-H,[C]#CCOc1cccc(-c2ccccc2)c1 + [H] (hydrogen atom),557.4
C-H,C#C[CH]Oc1cccc(-c2ccccc2)c1 + [H] (hydrogen atom),362.0
C-H,C#CCOc1[c]ccc(-c2ccccc2)c1 + [H] (hydrogen atom),474.0
C-H,C#CCOc1c[c]cc(-c2ccccc2)c1 + [H] (hydrogen atom),471.3
C-H,C#CCOc1cc[c]c(-c2ccccc2)c1 + [H] (hydrogen atom),475.0
C-H,C#CCOc1cccc(-c2[c]cccc2)c1 + [H] (hydrogen atom),470.9
C-H,C#CCOc1cccc(-c2c[c]ccc2)c1 + [H] (hydrogen atom),470.7
C-H,C#CCOc1cccc(-c2cc[c]cc2)c1 + [H] (hydrogen atom),472.6
C-H,C#CCOc1[c]c(-c2ccccc2)ccc1 + [H] (hydrogen atom),469.7

### C#CCOc1cccc(C#C)c1

bond,radicals formed,bond dissociation enthalpy (kJ/mol)
C-C,[C]#C + C#Cc1cccc(O[CH2])c1,501.7
C-O,C#C[CH2] + C#Cc1cccc([O])c1,223.8
C-O,C#CC[O] + C#Cc1c[c]ccc1,427.7
C-C,C#CCOc1c[c]ccc1 + [C]#C,583.9
C-H,[C]#CCOc1cccc(C#C)c1 + [H] (hydrogen atom),558.6
C-H,C#C[CH]Oc1cccc(C#C)c1 + [H] (hydrogen atom),362.2
C-H,C#CCOc1[c]ccc(C#C)c1 + [H] (hydrogen atom),473.4
C-H,C#CCOc1c[c]cc(C#C)c1 + [H] (hydrogen atom),472.6
C-H,C#CCOc1cc[c]c(C#C)c1 + [H] (hydrogen atom),480.7
C-H,[C]#Cc1cccc(OCC#C)c1 + [H] (hydrogen atom),545.4
C-H,C#CCOc1[c]c(C#C)ccc1 + [H] (hydrogen atom),476.9

### C#CCOc1cccc(C(N)=O)c1

bond,radicals formed,bond dissociation enthalpy (kJ/mol)
C-C,[C]#C + [CH2]Oc1cccc(C(N)=O)c1,502.5
C-O,C#C[CH2] + NC(=O)c1cccc([O])c1,223.8
C-O,C#CC[O] + NC(=O)c1c[c]ccc1,430.0
C-C,C#CCOc1c[c]ccc1 + N[C]=O,422.0
C-N,C#CCOc1cccc([C]=O)c1 + [NH2] (amino radical),410.6
C-H,[C]#CCOc1cccc(C(N)=O)c1 + [H] (hydrogen atom),558.6
C-H,C#C[CH]Oc1cccc(C(N)=O)c1 + [H] (hydrogen atom),362.8
C-H,C#CCOc1[c]ccc(C(N)=O)c1 + [H] (hydrogen atom),474.6
C-H,C#CCOc1c[c]cc(C(N)=O)c1 + [H] (hydrogen atom),472.3
C-H,C#CCOc1cc[c]c(C(N)=O)c1 + [H] (hydrogen atom),468.1
N-H,C#CCOc1cccc(C([NH])=O)c1 + [H] (hydrogen atom),462.6
C-H,C#CCOc1[c]c(C(N)=O)ccc1 + [H] (hydrogen atom),464.3

### C#CCOc1cccc(C=C)c1

bond,radicals formed,bond dissociation enthalpy (kJ/mol)
C-C,[C]#C + [CH2]Oc1cccc(C=C)c1,501.6
C-O,C#C[CH2] + C=Cc1cccc([O])c1,222.4
C-O,C#CC[O] + C=Cc1c[c]ccc1,427.9
C-C,C#CCOc1c[c]ccc1 + [CH]=C (vinyl radical),485.4
C-H,[C]#CCOc1cccc(C=C)c1 + [H] (hydrogen atom),557.9
C-H,C#C[CH]Oc1cccc(C=C)c1 + [H] (hydrogen atom),362.2
C-H,C#CCOc1[c]ccc(C=C)c1 + [H] (hydrogen atom),474.4
C-H,C#CCOc1c[c]cc(C=C)c1 + [H] (hydrogen atom),471.8
C-H,C#CCOc1cc[c]c(C=C)c1 + [H] (hydrogen atom),474.7
C-H,C#CCOc1cccc([C]=C)c1 + [H] (hydrogen atom),432.9
C-H,[CH]=Cc1cccc(OCC#C)c1 + [H] (hydrogen atom),464.3
C-H,C#CCOc1[c]c(C=C)ccc1 + [H] (hydrogen atom),469.2

### C#CCOc1cccc(CC)c1

bond,radicals formed,bond dissociation enthalpy (kJ/mol)
C-C,[C]#C + [CH2]Oc1cccc(CC)c1,501.0
C-O,C#C[CH2] + CCc1cccc([O])c1,218.4
C-O,C#CC[O] + CCc1c[c]ccc1,426.8
C-C,C#CCOc1c[c]ccc1 + [CH2]C (ethyl radical),427.6
C-C,C#CCOc1cccc([CH2])c1 + [CH3] (methyl radical),324.2
C-H,[C]#CCOc1cccc(CC)c1 + [H] (hydrogen atom),557.6
C-H,C#C[CH]Oc1cccc(CC)c1 + [H] (hydrogen atom),360.7
C-H,C#CCOc1[c]ccc(CC)c1 + [H] (hydrogen atom),472.9
C-H,C#CCOc1c[c]cc(CC)c1 + [H] (hydrogen atom),470.7
C-H,C#CCOc1cc[c]c(CC)c1 + [H] (hydrogen atom),475.2
C-H,C#CCOc1cccc([CH]C)c1 + [H] (hydrogen atom),364.7
C-H,C#CCOc1cccc(C[CH2])c1 + [H] (hydrogen atom),425.6
C-H,C#CCOc1[c]c(CC)ccc1 + [H] (hydrogen atom),469.8

### C#CCOc1cccc(CN)c1

bond,radicals formed,bond dissociation enthalpy (kJ/mol)
C-C,[C]#C + [CH2]Oc1cccc(CN)c1,500.8
C-O,C#C[CH2] + NCc1cccc([O])c1,217.7
C-O,C#CC[O] + NCc1c[c]ccc1,427.8
C-C,C#CCOc1c[c]ccc1 + [CH2]N,398.9
C-N,C#CCOc1cccc([CH2])c1 + [NH2] (amino radical),306.5
C-H,[C]#CCOc1cccc(CN)c1 + [H] (hydrogen atom),557.8
C-H,C#C[CH]Oc1cccc(CN)c1 + [H] (hydrogen atom),360.2
C-H,C#CCOc1[c]ccc(CN)c1 + [H] (hydrogen atom),473.6
C-H,C#CCOc1c[c]cc(CN)c1 + [H] (hydrogen atom),471.2
C-H,C#CCOc1cc[c]c(CN)c1 + [H] (hydrogen atom),475.5
C-H,C#CCOc1cccc([CH]N)c1 + [H] (hydrogen atom),336.3
N-H,C#CCOc1cccc(C[NH])c1 + [H] (hydrogen atom),421.0
C-H,C#CCOc1[c]c(CN)ccc1 + [H] (hydrogen atom),470.0

### C#CCOc1cccc(Cc2ccccc2)c1

bond,radicals formed,bond dissociation enthalpy (kJ/mol)
C-C,[C]#C + [CH2]Oc1cccc(Cc2ccccc2)c1,503.4
C-O,C#C[CH2] + [O]c1cccc(Cc2ccccc2)c1,220.9
C-O,C#CC[O] + [c]1cccc(Cc2ccccc2)c1,430.2
C-C,C#CCOc1c[c]ccc1 + [CH2]c1ccccc1 (benzyl radical),382.5
C-C,C#CCOc1cccc([CH2])c1 + [c]1ccccc1 (phenyl radical),381.8
C-H,[C]#CCOc1cccc(Cc2ccccc2)c1 + [H] (hydrogen atom),558.3
C-H,C#C[CH]Oc1cccc(Cc2ccccc2)c1 + [H] (hydrogen atom),360.1
C-H,C#CCOc1[c]ccc(Cc2ccccc2)c1 + [H] (hydrogen atom),476.8
C-H,C#CCOc1c[c]cc(Cc2ccccc2)c1 + [H] (hydrogen atom),470.9
C-H,C#CCOc1cc[c]c(Cc2ccccc2)c1 + [H] (hydrogen atom),475.3
C-H,C#CCOc1cccc([CH]c2ccccc2)c1 + [H] (hydrogen atom),346.9
C-H,C#CCOc1cccc(Cc2[c]cccc2)c1 + [H] (hydrogen atom),471.0
C-H,C#CCOc1cccc(Cc2c[c]ccc2)c1 + [H] (hydrogen atom),470.7
C-H,C#CCOc1cccc(Cc2cc[c]cc2)c1 + [H] (hydrogen atom),471.8
C-H,C#CCOc1[c]c(Cc2ccccc2)ccc1 + [H] (hydrogen atom),469.9